# Bonds broken and formed, computed (gas phase, 298.15 K, bond dissociation enthalpies in kJ/mol, ±3 kJ/mol)

CC(C)c1ccc(N)cc1[Si](C)(C)C + S (hydrogen sulfide) -> CS (methanethiol) + CCc1ccc(N)cc1[Si](C)(C)C
Broken: C-C in CC(C)c1ccc(N)cc1[Si](C)(C)C 316.2, S-H in S (hydrogen sulfide) 380.5
Formed: C-S in CS (methanethiol) 311.1, C-H in CCc1ccc(N)cc1[Si](C)(C)C 361.4
ΔH = 696.7 - 672.5 = 24.2 kJ/mol